Computed bonds broken and formed (isolated molecules, 298.15 K, bond dissociation enthalpies in kJ/mol, from a machine-learned potential, ±3 kJ/mol):

N#Cc1ccc(-c2ccc(C3CC3)s2)cc1 + chlorine (ClCl) -> N#Cc1ccc(-c2ccc(Cl)s2)cc1 + chlorocyclopropane (ClC1CC1); broken C-C in N#Cc1ccc(-c2ccc(C3CC3)s2)cc1 492, Cl-Cl in chlorine (ClCl) 242; formed C-Cl in N#Cc1ccc(-c2ccc(Cl)s2)cc1 408, C-Cl in chlorocyclopropane (ClC1CC1) 384; ΔH 734 - 792 = -58 kJ/mol

N#Cc1ccc(-c2ccccc2)s1 + hydrogen fluoride (F) -> Fc1ccc(-c2ccccc2)s1 + hydrogen cyanide (C#N); broken C-C in N#Cc1ccc(-c2ccccc2)s1 575, F-H in hydrogen fluoride (F) 570; formed C-F in Fc1ccc(-c2ccccc2)s1 517, C-H in hydrogen cyanide (C#N) 528; ΔH 1145 - 1045 = 100 kJ/mol